# Torsional profiles, calculated (gas phase, the rest relaxed at each angle, atoms numbered as in the SMILES, hydrogens last, from a machine-learned potential, ±0.1 kcal/mol)

## c1ccc([C@@H]2CCN=N2)cc1

{"c3_c4_c5_c6_angle_degrees": 0, "relative_energy_kcal_per_mol": 1.1}
{"c3_c4_c5_c6_angle_degrees": 60, "relative_energy_kcal_per_mol": 0.1}
{"c3_c4_c5_c6_angle_degrees": 120, "relative_energy_kcal_per_mol": 0.5}
{"c3_c4_c5_c6_angle_degrees": 180, "relative_energy_kcal_per_mol": 1.1}
{"c3_c4_c5_c6_angle_degrees": 240, "relative_energy_kcal_per_mol": 0.1}
{"c3_c4_c5_c6_angle_degrees": 300, "relative_energy_kcal_per_mol": 0.5}

## C/C=C/[C@@H]1C[C@@H]1c1ccc(F)cc1

{"c5_c6_c7_c8_angle_degrees": 0, "relative_energy_kcal_per_mol": 0.5}
{"c5_c6_c7_c8_angle_degrees": 60, "relative_energy_kcal_per_mol": 0.4}
{"c5_c6_c7_c8_angle_degrees": 120, "relative_energy_kcal_per_mol": 3.6}
{"c5_c6_c7_c8_angle_degrees": 180, "relative_energy_kcal_per_mol": 0.5}
{"c5_c6_c7_c8_angle_degrees": 240, "relative_energy_kcal_per_mol": 0.5}
{"c5_c6_c7_c8_angle_degrees": 300, "relative_energy_kcal_per_mol": 3.6}

## CC[C@@H](C)C(F)F

{"c1_c2_c3_c4_angle_degrees": 0, "relative_energy_kcal_per_mol": 4.4}
{"c1_c2_c3_c4_angle_degrees": 60, "relative_energy_kcal_per_mol": 0.0}
{"c1_c2_c3_c4_angle_degrees": 120, "relative_energy_kcal_per_mol": 2.4}
{"c1_c2_c3_c4_angle_degrees": 180, "relative_energy_kcal_per_mol": 0.2}
{"c1_c2_c3_c4_angle_degrees": 240, "relative_energy_kcal_per_mol": 5.1}
{"c1_c2_c3_c4_angle_degrees": 300, "relative_energy_kcal_per_mol": 1.2}